## Computed conformers of O=C(/C=C\C1CCC1)OC[N+](=O)[O-] (gas phase, atoms numbered as in the SMILES, hydrogens last, machine-learned potential, ±0.4 kJ/mol)

| conformer | shape | ΔE (kJ/mol) |
| --- | --- | --- |
| 1 | O1-C2-C3-C4 6°; C3-C4-C5-C6 -117°; O1-C2-O9-C10 -4°; C2-O9-C10-N11 -79°; O9-C10-N11-O12 -177° | 0.0 |
| 2 | O1-C2-C3-C4 -12°; C3-C4-C5-C6 -141°; O1-C2-O9-C10 3°; C2-O9-C10-N11 78°; O9-C10-N11-O12 -1° | 0.1 |
| 3 | O1-C2-C3-C4 -6°; C3-C4-C5-C6 -164°; O1-C2-O9-C10 -5°; C2-O9-C10-N11 -80°; O9-C10-N11-O12 -176° | 0.7 |
| 4 | O1-C2-C3-C4 -8°; C3-C4-C5-C6 91°; O1-C2-O9-C10 3°; C2-O9-C10-N11 78°; O9-C10-N11-O12 -1° | 5.7 |
| 5 | O1-C2-C3-C4 -173°; C3-C4-C5-C6 -174°; O1-C2-O9-C10 5°; C2-O9-C10-N11 81°; O9-C10-N11-O12 -3° | 7.5 |